## Computed geometry (gas phase, Å, at the energy minimum)

40
C15H20N2OS2
H -2.540 1.017 3.980
C 0.129 -0.554 -4.583
H -0.563 1.840 1.779
H -2.312 1.291 0.031
H 1.356 -2.644 -3.325
H 0.132 -2.150 2.168
C 2.459 -0.340 -1.099
C -0.567 -0.739 0.709
C -2.715 0.535 0.707
H -1.019 -2.337 -6.648
H 2.713 -2.470 -1.224
H 2.080 -1.004 2.941
C 1.888 0.762 -1.737
H 1.219 -1.937 0.805
C 2.278 -1.593 -1.684
H -1.605 3.715 2.859
H 2.038 1.757 -1.334
S 3.415 -0.154 0.374
C -1.605 -0.038 1.582
H -2.893 3.424 4.152
H -3.164 -0.250 0.099
H -2.031 -0.774 2.273
S 0.349 0.447 3.523
C -2.169 3.016 3.462
H -0.157 -0.013 -0.001
N 1.143 0.678 -2.837
C -0.980 1.071 2.435
H 1.555 1.246 0.941
O -0.918 -1.451 -6.293
C 0.556 -1.406 1.490
H 2.779 1.196 2.195
C 2.197 0.579 1.513
C -1.974 1.703 3.359
H -1.074 -1.494 0.104
H -0.272 0.389 -4.939
C 1.527 -1.694 -2.841
N -0.108 -1.658 -5.179
C 0.963 -0.535 -3.378
H -3.499 1.000 1.301
C 1.387 -0.435 2.319

Structure: C=C[C@H]1S[C@H](CSc2ccc(/C=N/O)nc2)CC[C@@H]1C

36
C12H20N2OS
H 2.004 -0.961 -1.358
N 3.856 -0.509 -0.400
S 2.024 1.361 -0.760
C -0.202 0.477 0.537
H -4.524 0.042 -1.213
O -2.102 -0.671 -1.355
C -2.537 -0.032 -0.418
H 3.955 -2.496 0.225
C -0.385 2.575 -0.811
N 1.828 -0.997 0.682
C -1.753 -0.960 1.770
H 0.178 -1.054 2.770
H -2.396 -1.734 1.351
C 2.420 -0.422 -0.494
C 0.201 1.203 -0.741
H -2.128 1.156 1.292
H -4.427 0.182 0.565
H 4.035 -2.318 -1.533
H 4.268 0.094 -1.100
H -0.116 3.252 -0.007
H 2.190 -0.500 1.491
H 0.047 -1.502 -0.231
C 0.380 -0.935 0.644
H -0.106 0.625 -1.612
H -3.958 1.544 -0.439
H -1.487 2.314 -2.587
C -0.308 -1.476 1.886
C -1.214 2.976 -1.775
H -1.630 3.973 -1.778
H -0.252 -2.560 1.961
H 0.202 1.054 1.378
C -1.702 0.277 0.808
C -3.960 0.454 -0.382
H 5.428 -1.873 -0.524
H -2.168 -0.686 2.738
C 4.341 -1.875 -0.578

Structure: C=C[C@H]1S[C@@H](NC)N[C@H]2CC[C@H](C(C)=O)[C@H]12

39
C13H16N2O6S2
C -3.565 2.584 0.340
O 4.305 1.167 -3.069
C 3.569 -0.854 1.253
C -2.023 -0.329 -1.181
S 2.609 -1.386 -1.271
H -4.096 -0.378 -1.861
O -1.223 1.017 0.736
O -3.422 1.195 0.054
H 0.365 -0.584 0.217
O 1.438 -2.129 -1.624
C -3.201 -2.275 -2.093
C -3.212 -0.988 -1.745
H -1.514 -0.892 1.491
H 4.149 -0.395 3.270
S -1.510 1.304 -1.912
H -2.311 -2.880 -1.985
H -0.419 -0.276 3.686
C -0.239 0.297 2.776
C 2.423 0.146 -2.197
H 2.314 -0.152 -3.236
C -2.145 0.838 -0.276
H 1.556 0.691 -1.827
C -1.424 0.139 1.851
N 3.627 1.004 -2.071
C 2.469 -0.902 0.416
O 3.924 -1.887 -1.505
H -4.083 -2.749 -2.498
H -2.934 2.876 1.178
H 4.556 -1.115 0.902
H -2.350 0.399 2.365
C 1.212 -0.554 0.878
H -3.301 3.170 -0.541
H -0.152 1.342 3.078
O 3.846 1.474 -0.964
C 1.083 -0.136 2.198
H -4.609 2.735 0.589
C 3.332 -0.446 2.562
N 2.134 -0.089 3.027
H -1.175 -0.983 -1.013

Structure: C=C[C@H]1S[C@]1(OC)OCCc1cc(S(=O)(=O)C[N+](=O)[O-])ccn1

39
C13H16N2O6S2
C -1.584 0.225 -1.197
C -0.464 2.152 1.281
H -2.901 -0.322 3.692
S -2.221 -1.393 1.057
C -2.017 0.392 1.336
C 2.360 -0.595 -0.705
H 1.761 -0.314 1.341
C -2.479 0.097 -0.037
N 1.846 2.101 -1.003
O 3.000 -2.575 0.848
H 0.249 -2.415 -0.030
C 0.948 -3.029 -0.598
C 1.921 0.146 0.377
H -3.091 0.636 -2.615
C 1.044 2.328 1.269
H 1.276 3.377 1.097
O -2.934 1.027 2.126
C -2.774 0.747 3.514
H -3.529 0.295 -0.213
C 2.571 0.008 -1.937
S 2.604 -2.329 -0.504
H 1.441 2.032 2.240
C -2.036 0.494 -2.422
H -0.927 2.771 2.049
H -1.793 1.063 3.866
O -0.710 0.766 1.556
H -0.527 0.068 -1.020
H -3.550 1.305 4.026
H -1.358 0.567 -3.259
C 1.657 1.502 0.177
N 0.469 -3.111 -2.001
H -0.890 2.415 0.309
O 3.350 -2.824 -1.615
H 2.914 -0.563 -2.786
H 2.460 1.895 -2.954
O 0.209 -4.216 -2.439
O 0.368 -2.054 -2.605
H 1.028 -4.036 -0.200
C 2.308 1.368 -2.022

Structure: C=C[C@H]1S[C@@]1(OC)OCCc1cc(S(=O)(=O)C[N+](=O)[O-])ccn1